One bond to hydrogen stretched or pressed, calculated positions (Å) and forces (kJ/mol/Å, ±0.9). Atoms in the order of the SMILES, hydrogens last

molecule	bond	relaxed length (Å)	length (Å)	force on H, away from its neighbour (kJ/mol/Å)	energy above the relaxed shape (kJ/mol)
COCC(O)(O)C(=O)OC	C10–H20	1.086	1.411	-440.1	97.0
NC/C=[O+]/[O-]	N1–H6	1.011	1.314	-516.7	107.8
CCCC=C=CCN	C3–H15	1.095	1.423	-408.9	92.0
FC(F)(F)c1ccc([C@@H](Br)CCCl)cc1	C9–H18	1.085	1.194	-258.2	15.4

COCC(O)(O)C(=O)OC

atom x y z Fx Fy Fz
C1 -2.284 2.069 -0.743 0.1 2.0 -1.3
O2 -2.052 1.034 0.205 1.8 -3.5 0.7
C3 -1.119 0.063 -0.218 -0.7 4.2 -2.7
C4 0.297 0.500 0.155 -0.2 0.2 -1.6
O5 0.701 1.494 -0.737 -2.7 -1.4 0.9
O6 0.316 0.935 1.485 0.1 -0.4 1.2
C7 1.331 -0.630 0.108 13.1 15.8 -5.5
O8 2.461 -0.448 -0.269 -9.3 0.6 3.0
O9 0.856 -1.789 0.550 29.3 -39.5 -9.5
C10 1.825 -2.848 0.601 109.0 -44.2 -337.1
H11 -3.086 2.679 -0.339 0.1 0.1 -0.5
H12 -2.600 1.643 -1.698 -0.1 0.1 1.1
H13 -1.395 2.677 -0.899 -0.4 -0.4 0.0
H14 -1.183 -0.107 -1.295 -0.2 -0.2 1.1
H15 -1.354 -0.852 0.316 -1.1 -1.0 0.8
H16 1.664 1.523 -0.700 1.8 -0.1 -0.1
H17 -0.527 1.386 1.622 0.1 -0.5 -0.5
H18 2.636 -2.576 1.270 13.8 1.3 -28.5
H19 1.288 -3.711 0.976 3.8 -6.5 -25.6
H20 2.343 -3.095 -0.688 -158.2 73.7 404.1

NC/C=[O+]/[O-]

atom x y z Fx Fy Fz
N1 0.453 -0.337 -1.453 376.5 265.3 7.5
C2 -0.519 0.073 -0.447 15.5 33.2 2.7
C3 0.033 -0.223 0.900 0.5 -0.1 -2.0
O4 0.056 0.710 1.751 -0.3 -0.1 1.2
O5 0.545 0.430 2.987 0.1 1.0 -1.0
H6 1.445 0.522 -1.519 -406.0 -320.4 13.6
H7 0.023 -0.378 -2.366 15.2 32.0 -16.9
H8 -1.416 -0.535 -0.583 0.0 -5.1 -7.4
H9 -0.820 1.123 -0.478 -2.7 -5.1 2.0
H10 0.432 -1.186 1.195 1.0 -0.7 0.4

CCCC=C=CCN

atom x y z Fx Fy Fz
C1 -2.307 -0.745 2.003 -1.2 1.8 1.0
C2 -1.159 -0.213 1.159 -0.6 -40.6 -7.1
C3 0.170 -0.839 1.545 -13.3 -306.6 -51.3
C4 1.355 -0.326 0.771 -6.2 -33.6 4.7
C5 1.300 0.600 -0.154 -6.4 3.6 -4.7
C6 1.235 1.507 -1.095 0.7 -1.3 4.1
C7 1.014 1.193 -2.559 -0.2 0.0 -1.2
N8 0.835 -0.205 -2.903 -0.4 -0.4 0.6
H9 -2.408 -1.825 1.889 2.3 0.3 -1.0
H10 -2.139 -0.539 3.061 -0.1 -0.4 0.0
H11 -3.253 -0.289 1.721 -1.4 2.0 -0.5
H12 -1.088 0.872 1.263 7.1 1.7 4.4
H13 -1.353 -0.405 0.101 0.3 2.2 2.2
H14 0.354 -0.674 2.611 -1.0 -34.5 -4.3
H15 0.098 -2.251 1.382 20.7 405.1 51.5
H16 2.322 -0.755 1.012 -1.4 1.2 1.8
H17 1.350 2.554 -0.829 -1.2 0.0 -0.1
H18 1.860 1.582 -3.128 0.2 0.6 -0.6
H19 0.138 1.746 -2.905 1.4 -0.1 0.9
H20 0.033 -0.576 -2.409 0.5 -0.6 0.2
H21 1.629 -0.740 -2.575 0.1 -0.2 -0.4

FC(F)(F)c1ccc([C@@H](Br)CCCl)cc1

atom x y z Fx Fy Fz
F1 3.277 -2.161 1.479 -0.8 2.2 1.1
C2 2.968 -0.978 2.034 2.8 -1.9 -2.5
F3 2.788 -1.200 3.339 -0.3 0.7 0.2
F4 4.046 -0.197 1.903 -1.4 -0.6 1.4
C5 1.755 -0.372 1.393 0.1 -0.6 0.2
C6 0.491 -0.702 1.863 0.2 2.2 -2.2
C7 -0.632 -0.181 1.231 1.2 -0.5 -0.7
C8 -0.500 0.666 0.134 -8.4 -2.8 6.7
C9 -1.727 1.153 -0.576 -195.8 -56.9 120.6
Br10 -1.778 3.113 -0.583 -0.9 -2.3 -0.1
C11 -1.827 0.666 -2.016 -8.8 -3.8 9.9
C12 -1.797 -0.847 -2.116 -2.7 -0.4 -0.8
Cl13 -3.184 -1.590 -1.262 0.6 -1.0 -2.0
C14 0.778 0.994 -0.324 -1.1 1.6 -3.1
C15 1.902 0.477 0.299 0.2 -1.2 2.7
H16 0.383 -1.353 2.717 0.2 -1.4 1.1
H17 -1.620 -0.442 1.587 0.4 0.7 -0.3
H18 -2.703 0.837 0.034 212.1 64.1 -132.6
H19 -2.741 1.052 -2.464 0.1 0.6 -0.4
H20 -0.984 1.057 -2.589 2.3 1.4 0.2
H21 -1.866 -1.167 -3.151 0.0 0.1 0.9
H22 -0.900 -1.263 -1.667 0.2 -0.4 -0.3
H23 0.891 1.673 -1.158 -0.1 -0.3 0.6
H24 2.890 0.737 -0.052 -0.1 0.6 -0.6